## Proton affinities (computed, isolated molecules, 298.15 K, from a machine-learned potential, ±0.5 kcal/mol)

### OCN1CCNCC1

| ion formed | atom | proton affinity (kcal/mol) |
| --- | --- | --- |
| OCN1CC[NH2+]CC1 | N | 228.7 |
| OC[NH+]1CCNCC1 | N | 227.4 |

### NC(=O)COC(=O)C(O)Cl

| ion formed | atom | proton affinity (kcal/mol) |
| --- | --- | --- |
| NC(=[OH+])COC(=O)C(O)Cl | O | 203.0 |

### Cc1nc(C2CC2)c[nH]1

| ion formed | atom | proton affinity (kcal/mol) |
| --- | --- | --- |
| Cc1[nH]cc(C2CC2)[nH+]1 | N | 236.2 |

### N#CC1CCC(C(F)(F)F)C1

| ion formed | atom | proton affinity (kcal/mol) |
| --- | --- | --- |
| [NH+]#CC1CCC(C(F)(F)F)C1 | N | 190.9 |

### NCN1CCOC(C(=O)O)C1

| ion formed | atom | proton affinity (kcal/mol) |
| --- | --- | --- |
| NC[NH+]1CCOC(C(=O)O)C1 | N | 224.9 |
| [NH3+]CN1CCOC(C(=O)O)C1 | N | 223.4 |
| NCN1CC[OH+]C(C(=O)O)C1 | O | 197.9 |
| NCN1CCOC(C(=O)[OH2+])C1 | O | 182.2 |

### CN(C)C1CC(CN)CO1

| ion formed | atom | proton affinity (kcal/mol) |
| --- | --- | --- |
| C[NH+](C)C1CC(CN)CO1 | N | 243.8 |

### CN(C)c1ccc2nc(F)[nH]c2c1

| ion formed | atom | proton affinity (kcal/mol) |
| --- | --- | --- |
| CN(C)c1ccc2[nH+]c(F)[nH]c2c1 | N | 225.6 |
| C[NH+](C)c1ccc2nc(F)[nH]c2c1 | N | 225.3 |

### CSc1cc(-c2ccccc2)[nH]n1

| ion formed | atom | proton affinity (kcal/mol) |
| --- | --- | --- |
| CSc1cc(-c2ccccc2)[nH][nH+]1 | N | 222.2 |
| C[SH+]c1cc(-c2ccccc2)[nH]n1 | S | 203.8 |